Computed proton affinities (isolated molecules, 298.15 K, ±2 kJ/mol):

**CN(C)CNC(=O)COO**

ion formed	atom	proton affinity (kJ/mol)
C[NH+](C)CNC(=O)COO	N	976.7

**FC(F)(F)c1ccc(-c2ccccn2)cc1**

ion formed	atom	proton affinity (kJ/mol)
FC(F)(F)c1ccc(-c2cccc[nH+]2)cc1	N	932.1

**CCC1CCN(C(C)=O)CC1**

ion formed	atom	proton affinity (kJ/mol)
CCC1CCN(C(C)=[OH+])CC1	O	923.8

**CC(=O)NC1COC(N(C)C)C1**

ion formed	atom	proton affinity (kJ/mol)
CC(=O)NC1COC([NH+](C)C)C1	N	1017.4
CC(=[OH+])NC1COC(N(C)C)C1	O	936.7

**CC(=O)Oc1ccc2nc(OC(C)=O)[nH]c2c1**

ion formed	atom	proton affinity (kJ/mol)
CC(=O)Oc1ccc2[nH+]c(OC(C)=O)[nH]c2c1	N	960.0
CC(=O)Oc1nc2ccc(OC(C)=[OH+])cc2[nH]1	O	857.2
CC(=O)Oc1nc2ccc([OH+]C(C)=O)cc2[nH]1	O	777.4

**O=C1CC(C(F)(F)F)CN1S**

ion formed	atom	proton affinity (kJ/mol)
[OH+]=C1CC(C(F)(F)F)CN1S	O	867.1

**Nc1ccc(Br)s1**

ion formed	atom	proton affinity (kJ/mol)
[NH3+]c1ccc(Br)s1	N	849.7

**CCC(CC(C)C)=NC**

ion formed	atom	proton affinity (kJ/mol)
CCC(CC(C)C)=[NH+]C	N	984.9

**COc1ccc2nc(N)[nH]c2c1**

ion formed	atom	proton affinity (kJ/mol)
COc1ccc2[nH+]c(N)[nH]c2c1	N	981.3
COc1ccc2nc([NH3+])[nH]c2c1	N	845.4
C[OH+]c1ccc2nc(N)[nH]c2c1	O	816.6

**Fc1cc(Cc2ccccc2)on1**

ion formed	atom	proton affinity (kJ/mol)
Fc1cc(Cc2ccccc2)o[nH+]1	N	852.2